Geometry and vibrations (computed, isolated molecules, Å, at the energy minimum):

O=C(Nc1ccno1)N[C@@H]1C[C@@H](F)C1, C8H10FN3O2

24
O=C(Nc1ccno1)N[C@@H]1C[C@@H](F)C1 C8H10FN3O2
O 2.1423 1.2983 0.5728
H 0.5822 -0.6558 -3.6310
H -0.8283 -0.7431 -2.5469
C -3.0998 0.7841 2.8527
C 0.9698 0.9762 0.5874
N 0.2052 1.2760 1.7242
C -1.8185 1.2957 3.1645
N -3.1710 0.2514 1.6629
C 0.9610 -2.0276 -2.0099
F 1.3286 -3.0075 -2.9060
H -1.4854 1.7819 4.0614
H 2.5052 -1.2920 -0.5201
H -0.6398 0.1792 -0.3948
H 0.7531 1.7400 2.4279
N 0.3522 0.3352 -0.4273
C 0.2568 -0.8046 -2.6039
H 2.8674 -1.0449 -2.2495
C -1.1012 1.0225 2.0383
H 1.5075 0.9932 -2.0381
C 2.0792 -1.1137 -1.5022
O -1.8677 0.4073 1.1308
H -3.9874 0.7839 3.4632
C 1.0928 0.0695 -1.6445
H 0.3958 -2.5054 -1.2119

Harmonic vibrations (cm^-1): 15, 30, 56, 86, 103, 129, 201, 263, 281, 317, 387, 413, 433, 449, 483, 510, 619, 662, 683, 693, 746, 767, 783, 821, 890, 913, 918, 928, 930, 949, 981, 1018, 1035, 1055, 1071, 1104, 1148, 1191, 1201, 1218, 1250, 1262, 1284, 1292, 1314, 1342, 1363, 1390, 1402, 1463, 1470, 1498, 1552, 1574, 1666, 1771, 3076, 3087, 3096, 3110, 3144, 3162, 3251, 3290, 3635, 3643
Zero-point energy: 117.0 kcal/mol
Entropy at 298.15 K (vibrations below 60 cm^-1 counted as 60): 472.7 J/(mol K)
Rotational constants (GHz): 1.334, 0.352, 0.296

C=CC[C@H](O)CC(=O)O, C6H10O3

19
C=CC[C@H](O)CC(=O)O C6H10O3
H -0.4855 0.3232 -2.1395
H 0.1605 1.1685 -0.1378
C -2.2374 0.9212 2.4201
H -3.1609 1.4527 2.5981
H 3.6301 -0.2194 -2.6240
O -0.9190 -0.0773 -1.3786
C -2.0048 0.3038 1.2627
H -1.5096 0.9076 3.2214
C 1.2762 -0.6222 -0.5169
C -0.7456 -0.4415 0.9520
C 2.0003 -0.1061 -1.7267
H 1.0916 -1.6878 -0.6713
C -0.0420 0.1013 -0.2815
H -0.0668 -0.3943 1.8057
H 1.9394 -0.5320 0.3442
H -0.9727 -1.4946 0.7622
H -2.7468 0.3349 0.4749
O 1.5399 0.6456 -2.5522
O 3.2530 -0.5836 -1.8128

Harmonic vibrations (cm^-1): 46, 63, 88, 128, 149, 262, 307, 353, 401, 471, 503, 548, 559, 635, 667, 701, 871, 890, 900, 936, 964, 1024, 1037, 1077, 1112, 1158, 1177, 1220, 1254, 1290, 1314, 1322, 1342, 1398, 1416, 1451, 1455, 1461, 1479, 1694, 1799, 3007, 3027, 3052, 3082, 3104, 3141, 3177, 3234, 3766, 3785
Zero-point energy: 99.1 kcal/mol
Entropy at 298.15 K (vibrations below 60 cm^-1 counted as 60): 410.6 J/(mol K)
Rotational constants (GHz): 4.394, 0.706, 0.653

O=C(CCO)NCCl, C4H8ClNO2

16
O=C(CCO)NCCl C4H8ClNO2
H -0.9143 -0.2487 -1.6356
H -0.7674 -2.4079 -0.3824
O 1.3005 -2.4869 -0.4476
C 0.0063 -0.5488 -1.1289
N -0.1062 1.4879 0.1976
O 0.2992 -0.4693 1.2559
C 0.0709 -2.0608 -0.9918
H 1.3209 -2.1375 0.4494
H -0.0128 -2.5188 -1.9750
H 0.3436 1.7261 2.1776
H -0.4465 1.9046 -0.6510
C 0.0713 0.1293 0.2204
C -0.2152 2.2298 1.3995
H 0.8454 -0.1974 -1.7325
H 0.1216 3.2490 1.2574
Cl -1.9174 2.3494 1.9872

Harmonic vibrations (cm^-1): 26, 64, 73, 167, 218, 303, 325, 414, 481, 524, 560, 608, 672, 718, 832, 895, 962, 1042, 1073, 1100, 1124, 1203, 1226, 1272, 1278, 1343, 1399, 1404, 1439, 1456, 1480, 1512, 1550, 1756, 3032, 3040, 3091, 3111, 3128, 3205, 3641, 3788
Zero-point energy: 80.8 kcal/mol
Entropy at 298.15 K (vibrations below 60 cm^-1 counted as 60): 396.7 J/(mol K)
Rotational constants (GHz): 4.767, 0.687, 0.673

C=Cc1ccccc1C(=O)OC(F)(F)F, C10H7F3O2

22
C=Cc1ccccc1C(=O)OC(F)(F)F C10H7F3O2
H 0.2074 0.0519 3.6857
H 0.2686 3.0646 -2.9024
C 0.6136 1.6373 2.2900
C -0.0447 -0.5780 1.6558
C 0.4628 1.5391 -1.4691
C 0.3639 1.0952 -0.0677
F -2.0379 -3.3517 -1.4438
O -0.6631 -0.9897 -1.8682
O -0.4109 -2.4832 -0.1854
H -0.3254 -1.5847 1.9213
H 1.0047 2.9912 0.6796
C -0.8039 -3.5107 -0.9957
C -0.3887 -1.2003 -0.7258
C 0.0007 -0.2138 0.3066
H 0.8616 2.3619 3.0526
C 0.2512 0.3434 2.6468
H 0.7887 0.8141 -2.1994
C 0.1597 2.7772 -1.8675
F -0.7652 -4.6068 -0.2560
C 0.6790 1.9979 0.9528
F 0.0070 -3.6735 -2.0275
H -0.2293 3.5186 -1.1828

Harmonic vibrations (cm^-1): 21, 47, 83, 106, 117, 148, 188, 224, 277, 307, 369, 405, 421, 442, 478, 525, 564, 586, 626, 652, 658, 705, 720, 783, 799, 810, 870, 901, 904, 942, 984, 1007, 1013, 1045, 1070, 1082, 1144, 1184, 1210, 1230, 1265, 1275, 1295, 1315, 1333, 1338, 1453, 1483, 1521, 1614, 1648, 1676, 1828, 3152, 3189, 3202, 3207, 3211, 3232, 3247
Zero-point energy: 96.0 kcal/mol
Entropy at 298.15 K (vibrations below 60 cm^-1 counted as 60): 473.4 J/(mol K)
Rotational constants (GHz): 1.127, 0.366, 0.292